Isomers (computed, gas phase, 298.15 K, ±0.9 kJ/mol)

**C10H17NO2S3**

isomer: ΔH relative to the lowest isomer listed (kJ/mol)
O=S(=O)(N[C@]12CCS[C@H]1CC2)[C@H]1CCSC1: 0.0
O=S(=O)(N[C@]12CCS[C@H]1CC2)[C@@H]1CCSC1: 0.1
O=S(=O)(N[C@]12CCS[C@@H]1CC2)[C@@H]1CCSC1: 78.7

**C8H15N**

CC(C)/C(=C/N)C1CC1: 0.0
CC(C)/C(=C\N)C1CC1: 5.1